# Reaction enthalpies from bond strengths (calculated, gas phase, 298.15 K, bond dissociation enthalpies in kJ/mol, ±1.9 kJ/mol)

C=CCSCC + hydrogen peroxide, OO → CCSCO + vinyl alcohol, C=CO: ΔH -225 kJ/mol
  broken: C-C in C=CCSCC 392, O-O in hydrogen peroxide, OO 210
  formed: C-O in CCSCO 368, C-O in vinyl alcohol, C=CO 459